# Vibrations of O=C(CC(=O)c1ccc(F)cc1)c1ccccc1, C15H11FO2, calculated (isolated molecules, harmonic)

Vibrational wavenumbers, cm⁻¹: 13, 44, 52, 70, 110, 126, 148, 180, 233, 293, 327, 380, 399, 410, 423, 432, 465, 477, 504, 523, 599, 623, 634, 642, 677, 702, 726, 740, 772, 830, 838, 847, 869, 875, 953, 963, 982, 998, 1004, 1016, 1016, 1025, 1032, 1046, 1074, 1107, 1118, 1164, 1176, 1180, 1205, 1270, 1272, 1285, 1326, 1332, 1334, 1337, 1362, 1444, 1482, 1485, 1532, 1551, 1629, 1638, 1648, 1652, 1719, 1739, 3082, 3145, 3185, 3195, 3203, 3206, 3208, 3211, 3214, 3221, 3222
Zero-point energy: 6.024 eV
Entropy at 298.15 K (vibrations below 60 cm^-1 counted as 60): 511.0 J/(mol K)
Rotational constants (GHz): 0.859, 0.210, 0.200